## Conformers, calculated (gas phase, atoms numbered as in the SMILES, hydrogens last, machine-learned potential, ±0.004 eV)

### CC(=O)COC(=O)c1cccc(C(C)C)c1

{"conformer": "1", "shape": "C1-C2-C4-O5 2°; C2-C4-O5-C6 79°; C4-O5-C6-O7 -2°; O5-C6-C8-C9 -3°; C11-C12-C13-C14 -122°", "energy_above_the_lowest_ev": 0.000}
{"conformer": "2", "shape": "C1-C2-C4-O5 4°; C2-C4-O5-C6 79°; C4-O5-C6-O7 -2°; O5-C6-C8-C9 177°; C11-C12-C13-C14 119°", "energy_above_the_lowest_ev": 0.004}
{"conformer": "3", "shape": "C1-C2-C4-O5 -171°; C2-C4-O5-C6 71°; C4-O5-C6-O7 5°; O5-C6-C8-C9 -179°; C11-C12-C13-C14 117°", "energy_above_the_lowest_ev": 0.008}
{"conformer": "4", "shape": "C1-C2-C4-O5 170°; C2-C4-O5-C6 -72°; C4-O5-C6-O7 -5°; O5-C6-C8-C9 -4°; C11-C12-C13-C14 -62°", "energy_above_the_lowest_ev": 0.008}
{"conformer": "5", "shape": "C1-C2-C4-O5 -170°; C2-C4-O5-C6 71°; C4-O5-C6-O7 5°; O5-C6-C8-C9 -180°; C11-C12-C13-C14 60°", "energy_above_the_lowest_ev": 0.012}

### CC(=O)COC(=O)c1cccc(C(F)(F)F)c1

{"conformer": "1", "shape": "C1-C2-C4-O5 -173°; C2-C4-O5-C6 72°; C4-O5-C6-O7 6°; O5-C6-C8-C9 -176°; C11-C12-C13-F14 153°", "energy_above_the_lowest_ev": 0.000}
{"conformer": "2", "shape": "C1-C2-C4-O5 -172°; C2-C4-O5-C6 72°; C4-O5-C6-O7 6°; O5-C6-C8-C9 6°; C11-C12-C13-F14 -26°", "energy_above_the_lowest_ev": 0.007}
{"conformer": "3", "shape": "C1-C2-C4-O5 -6°; C2-C4-O5-C6 -79°; C4-O5-C6-O7 2°; O5-C6-C8-C9 -180°; C11-C12-C13-F14 167°", "energy_above_the_lowest_ev": 0.015}
{"conformer": "4", "shape": "C1-C2-C4-O5 7°; C2-C4-O5-C6 79°; C4-O5-C6-O7 -2°; O5-C6-C8-C9 -179°; C11-C12-C13-F14 101°", "energy_above_the_lowest_ev": 0.016}
{"conformer": "5", "shape": "C1-C2-C4-O5 3°; C2-C4-O5-C6 80°; C4-O5-C6-O7 -3°; O5-C6-C8-C9 -3°; C11-C12-C13-F14 -26°", "energy_above_the_lowest_ev": 0.025}

### CC(=O)COC(=O)c1cccc(C(N)=O)c1

{"conformer": "1", "shape": "C1-C2-C4-O5 -173°; C2-C4-O5-C6 72°; C4-O5-C6-O7 6°; O5-C6-C8-C9 4°; C11-C12-C13-N14 164°", "energy_above_the_lowest_ev": 0.000}
{"conformer": "2", "shape": "C1-C2-C4-O5 173°; C2-C4-O5-C6 -74°; C4-O5-C6-O7 -8°; O5-C6-C8-C9 169°; C11-C12-C13-N14 160°", "energy_above_the_lowest_ev": 0.007}
{"conformer": "3", "shape": "C1-C2-C4-O5 5°; C2-C4-O5-C6 79°; C4-O5-C6-O7 -2°; O5-C6-C8-C9 -1°; C11-C12-C13-N14 167°", "energy_above_the_lowest_ev": 0.018}
{"conformer": "4", "shape": "C1-C2-C4-O5 -170°; C2-C4-O5-C6 71°; C4-O5-C6-O7 6°; O5-C6-C8-C9 -178°; C11-C12-C13-N14 164°", "energy_above_the_lowest_ev": 0.021}